Bond lengths and angles (calculated, isolated molecules, atoms numbered as in the SMILES, hydrogens last)

CC(C)[C@H]1CCCC[C@@]2(C)CCN[C@H]12:

bond,length (Å)
C1-C2,1.525
C2-C3,1.526
C2-C4,1.544
C4-C5,1.536
C5-C6,1.530
C6-C7,1.539
C7-C8,1.531
C8-C9,1.526
C9-C10,1.528
C9-C11,1.535
C11-C12,1.543
C12-N13,1.478
N13-C14,1.467
C14-C4,1.522
C14-C9,1.547

angle,value (degrees)
C1-C2-C3,110.5
C1-C2-C4,113.0
C3-C2-C4,111.8
C2-C4-C5,112.5
C2-C4-C14,111.5
C5-C4-C14,110.7
C4-C5-C6,114.8
C5-C6-C7,117.1
C6-C7-C8,117.6
C7-C8-C9,116.8
C8-C9-C10,111.8
C8-C9-C11,111.4
C8-C9-C14,112.5
C10-C9-C11,108.5

CC(C)[C@H]1CCCC[C@@H]2CC[C@](F)(C(=O)c3cc(NN)sn3)C[C@H]21:

bond,length (Å)
C1-C2,1.528
C2-C3,1.528
C2-C4,1.540
C4-C5,1.539
C5-C6,1.530
C6-C7,1.529
C7-C8,1.530
C8-C9,1.531
C9-C10,1.526
C10-C11,1.528
C11-C12,1.518
C12-F13,1.399
C12-C14,1.535
C14=O15,1.213
C14-C16,1.496
C16:C17,1.415
C17:C18,1.373
C18-N19,1.375
N19-N20,1.408
C18:S21,1.724
S21:N22,1.643
C12-C23,1.524
C23-C24,1.532
C24-C4,1.540
C24-C9,1.537
N22:C16,1.324

angle,value (degrees)
C1-C2-C3,107.8
C1-C2-C4,111.0
C3-C2-C4,111.8
C2-C4-C5,113.5
C2-C4-C24,113.9
C5-C4-C24,111.9
C4-C5-C6,111.8
C5-C6-C7,115.8
C6-C7-C8,116.5
C7-C8-C9,112.3
C8-C9-C10,112.9
C8-C9-C24,114.5
C10-C9-C24,108.6
C9-C10-C11,111.4

CC(C)[C@H]1CCCCC[C@H]1NC(=O)c1ccccc1:

bond,length (Å)
C1-C2,1.527
C2-C3,1.527
C2-C4,1.539
C4-C5,1.538
C5-C6,1.529
C6-C7,1.527
C7-C8,1.530
C8-C9,1.530
C9-C10,1.536
C10-N11,1.456
N11-C12,1.358
C12=O13,1.222
C12-C14,1.498
C14:C15,1.394
C15:C16,1.388
C16:C17,1.392
C17:C18,1.390
C18:C19,1.391
C10-C4,1.534
C19:C14,1.395

angle,value (degrees)
C1-C2-C3,108.5
C1-C2-C4,110.7
C3-C2-C4,112.3
C2-C4-C5,113.0
C2-C4-C10,112.7
C5-C4-C10,111.8
C4-C5-C6,112.5
C5-C6-C7,115.2
C6-C7-C8,116.5
C7-C8-C9,113.0
C8-C9-C10,116.2
C9-C10-N11,109.3
C9-C10-C4,114.4
N11-C10-C4,110.8

CC(C)[C@H]1CCCCC[C@@H]1NC(=O)c1ccccc1:

bond,length (Å)
C1-C2,1.524
C2-C3,1.526
C2-C4,1.543
C4-C5,1.533
C5-C6,1.530
C6-C7,1.524
C7-C8,1.526
C8-C9,1.528
C9-C10,1.529
C10-N11,1.458
N11-C12,1.356
C12=O13,1.222
C12-C14,1.498
C14:C15,1.394
C15:C16,1.388
C16:C17,1.392
C17:C18,1.390
C18:C19,1.391
C10-C4,1.536
C19:C14,1.394

angle,value (degrees)
C1-C2-C3,110.3
C1-C2-C4,111.6
C3-C2-C4,112.7
C2-C4-C5,112.9
C2-C4-C10,109.7
C5-C4-C10,114.1
C4-C5-C6,113.8
C5-C6-C7,115.9
C6-C7-C8,115.4
C7-C8-C9,112.8
C8-C9-C10,115.4
C9-C10-N11,110.2
C9-C10-C4,116.5
N11-C10-C4,107.9

CC(C)[C@H]1CCCCC[C@H]2C[C@](N)(C(F)(F)F)C[C@@]21CN:

bond,length (Å)
C1-C2,1.527
C2-C3,1.531
C2-C4,1.553
C4-C5,1.539
C5-C6,1.545
C6-C7,1.530
C7-C8,1.525
C8-C9,1.528
C9-C10,1.541
C10-C11,1.531
C11-C12,1.537
C12-N13,1.458
C12-C14,1.519
C14-F15,1.345
C14-F16,1.331
C14-F17,1.345
C12-C18,1.552
C18-C19,1.548
C19-C20,1.532
C20-N21,1.469
C19-C4,1.552
C19-C10,1.554

angle,value (degrees)
C1-C2-C3,108.8
C1-C2-C4,109.8
C3-C2-C4,115.6
C2-C4-C5,111.5
C2-C4-C19,113.1
C5-C4-C19,116.0
C4-C5-C6,117.1
C5-C6-C7,115.9
C6-C7-C8,116.5
C7-C8-C9,115.0
C8-C9-C10,114.1
C9-C10-C11,112.3
C9-C10-C19,118.1
C11-C10-C19,106.1

CC(C)[C@H]1CCCCC[C@H]2C[C@@](N)(C(F)(F)F)C[C@]21CN:

bond,length (Å)
C1-C2,1.526
C2-C3,1.528
C2-C4,1.549
C4-C5,1.539
C5-C6,1.528
C6-C7,1.528
C7-C8,1.533
C8-C9,1.540
C9-C10,1.537
C10-C11,1.530
C11-C12,1.535
C12-N13,1.454
C12-C14,1.520
C14-F15,1.332
C14-F16,1.346
C14-F17,1.343
C12-C18,1.536
C18-C19,1.554
C19-C20,1.541
C20-N21,1.469
C19-C4,1.551
C19-C10,1.570

angle,value (degrees)
C1-C2-C3,109.4
C1-C2-C4,115.5
C3-C2-C4,110.6
C2-C4-C5,112.2
C2-C4-C19,115.7
C5-C4-C19,112.0
C4-C5-C6,114.9
C5-C6-C7,114.5
C6-C7-C8,115.4
C7-C8-C9,117.1
C8-C9-C10,121.5
C9-C10-C11,115.0
C9-C10-C19,120.7
C11-C10-C19,106.7